Calculated acidities (isolated molecules, 298.15 K, ±2 kJ/mol)

**CSc1cnccc1C(N)=O**

{"ion_formed": "CSc1cnccc1C([NH-])=O", "atom": "N", "deprotonation_enthalpy_kj_per_mol": 1457.1}

**CSc1cnccc1CO**

{"ion_formed": "CSc1cnccc1C[O-]", "atom": "O", "deprotonation_enthalpy_kj_per_mol": 1508.0}